Calculated reaction enthalpies from bond strengths (isolated molecules, 298.15 K, bond dissociation enthalpies in kJ/mol, machine-learned potential, ±2 kJ/mol):

c1ccc(CC2=NNCC2)cc1 + Cl → ClC1=NNCC1 + Cc1ccccc1
Broken: C-C in c1ccc(CC2=NNCC2)cc1 389.6, Cl-H in Cl 431.1
Formed: C-Cl in ClC1=NNCC1 402.3, C-H in Cc1ccccc1 374.7
ΔH = 820.7 - 777.0 = 43.7 kJ/mol